**Calculated conformers of Br[C@@]1(/C=N/c2nnncc2OCc2ccccc2)CSCN1 (isolated molecules, atoms numbered as in the SMILES, hydrogens last, from a machine-learned potential, ±0.004 eV)**

| conformer | shape | ΔE (eV) |
| --- | --- | --- |
| 1 | Br1-C2-C3-N4 -112°; C3-N4-C5-N6 33°; C9-C10-O11-C12 140°; C10-O11-C12-C13 112°; O11-C12-C13-C14 -5° | 0.000 |
| 2 | Br1-C2-C3-N4 110°; C3-N4-C5-N6 -20°; C9-C10-O11-C12 142°; C10-O11-C12-C13 -53°; O11-C12-C13-C14 126° | 0.097 |
| 3 | Br1-C2-C3-N4 128°; C3-N4-C5-N6 42°; C9-C10-O11-C12 175°; C10-O11-C12-C13 81°; O11-C12-C13-C14 4° | 0.139 |
| 4 | Br1-C2-C3-N4 -100°; C3-N4-C5-N6 41°; C9-C10-O11-C12 -155°; C10-O11-C12-C13 156°; O11-C12-C13-C14 111° | 0.159 |
| 5 | Br1-C2-C3-N4 104°; C3-N4-C5-N6 -31°; C9-C10-O11-C12 -176°; C10-O11-C12-C13 178°; O11-C12-C13-C14 84° | 0.180 |